**Reaction enthalpies from bond strengths, calculated (gas phase, 298.15 K, bond dissociation enthalpies in kJ/mol, ±3 kJ/mol)**

C(=Nc1ccccc1)N1CCCCC1 + OO (hydrogen peroxide) → Oc1ccccc1 (phenol) + ON=CN1CCCCC1: ΔH -108 kJ/mol
  broken: C-N in C(=Nc1ccccc1)N1CCCCC1 408, O-O in OO (hydrogen peroxide) 210
  formed: C-O in Oc1ccccc1 (phenol) 466, N-O in ON=CN1CCCCC1 260